## Electron affinities of radicals (calculated, gas phase, 298.15 K, from a machine-learned potential, ±2 kJ/mol)

radical	anion	electron affinity (kJ/mol)
CO[C](O)C(=O)OCS(C)(=O)=O	CO[C-](O)C(=O)OCS(C)(=O)=O	180
COC([O])C(=O)OCS(C)(=O)=O	COC([O-])C(=O)OCS(C)(=O)=O	325
COC(O)C(=O)O[CH]S(C)(=O)=O	COC(O)C(=O)O[CH-]S(C)(=O)=O	242
[CH2]S(=O)(=O)COC(=O)C(O)OC	[CH2-]S(=O)(=O)COC(=O)C(O)OC	267
[CH2]C(=O)CNC(=S)NC1CC1	[CH2-]C(=O)CNC(=S)NC1CC1	264
CC(=O)[CH]NC(=S)NC1CC1	CC(=O)[CH-]NC(=S)NC1CC1	216
CC(=O)C[N]C(=S)NC1CC1	CC(=O)C[N-]C(=S)NC1CC1	310
CC(=O)CNC(=S)[N]C1CC1	CC(=O)CNC(=S)[N-]C1CC1	281
CC(C[CH]C=O)P(C)(C)=O	CC(C[CH-]C=O)P(C)(C)=O	212